## Calculated conformers (isolated molecules, atoms numbered as in the SMILES, hydrogens last, from a machine-learned potential, ±0.1 kcal/mol)

### C=CONc1c([C@@H](C)c2snnc2C)ccc(S)c1/C(O)=N/O

conformer	shape	energy above the lowest (kcal/mol)
1	C1-C2-O3-N4 1°; C2-O3-N4-C5 -149°; O3-N4-C5-C6 81°; C5-C6-C7-C8 87°; C6-C7-C9-S10 -117°; hydrogen bond N4-H···N22 2.14 Å; hydrogen bond O21-H···O23 1.94 Å	0.00
2	C1-C2-O3-N4 177°; C2-O3-N4-C5 -147°; O3-N4-C5-C6 73°; C5-C6-C7-C8 139°; C6-C7-C9-S10 -16°; hydrogen bond N4-H···N22 2.13 Å; hydrogen bond O21-H···O23 1.94 Å	1.68
3	C1-C2-O3-N4 2°; C2-O3-N4-C5 159°; O3-N4-C5-C6 -81°; C5-C6-C7-C8 166°; C6-C7-C9-S10 146°; hydrogen bond N4-H···N22 2.14 Å; hydrogen bond O21-H···O23 1.94 Å	2.30
4	C1-C2-O3-N4 -171°; C2-O3-N4-C5 -144°; O3-N4-C5-C6 118°; C5-C6-C7-C8 169°; C6-C7-C9-S10 153°; hydrogen bond O21-H···O23 1.93 Å	3.89

### C=CONc1cccc(S[C@@H](Br)[N+](=O)[O-])c1

conformer	shape	energy above the lowest (kcal/mol)
1	C1-C2-O3-N4 6°; C2-O3-N4-C5 -101°; O3-N4-C5-C6 -158°; C8-C9-S10-C11 -94°; C9-S10-C11-Br12 175°	0.00
2	C1-C2-O3-N4 5°; C2-O3-N4-C5 -111°; O3-N4-C5-C6 33°; C8-C9-S10-C11 88°; C9-S10-C11-Br12 175°	0.55
3	C1-C2-O3-N4 -173°; C2-O3-N4-C5 113°; O3-N4-C5-C6 -26°; C8-C9-S10-C11 96°; C9-S10-C11-Br12 -55°	0.66
4	C1-C2-O3-N4 176°; C2-O3-N4-C5 -114°; O3-N4-C5-C6 28°; C8-C9-S10-C11 -90°; C9-S10-C11-Br12 178°	0.78
5	C1-C2-O3-N4 -172°; C2-O3-N4-C5 114°; O3-N4-C5-C6 -31°; C8-C9-S10-C11 -92°; C9-S10-C11-Br12 178°	1.00

### C=COc1c(C(F)(F)F)ncc(B(O)O)c1NC(C)=O

conformer	shape	energy above the lowest (kcal/mol)
1	C1-C2-O3-C4 3°; C2-O3-C4-C5 100°; C4-C5-C6-F7 62°; C11-C12-B13-O14 119°; C12-B13-O14-H25 -179°	0.00
2	C1-C2-O3-C4 -165°; C2-O3-C4-C5 -102°; C4-C5-C6-F7 57°; C11-C12-B13-O14 48°; C12-B13-O14-H25 -176°	0.88
3	C1-C2-O3-C4 157°; C2-O3-C4-C5 128°; C4-C5-C6-F7 179°; C11-C12-B13-O14 21°; C12-B13-O14-H25 6°; hydrogen bond N17-H···O15 2.02 Å	1.39